Proton affinities, computed (gas phase, 298.15 K, ±2 kJ/mol)

CC1CC(c2ccccc2)CCC1=O

ion formed: atom, proton affinity (kJ/mol)
- CC1CC(c2ccccc2)CCC1=[OH+]: O, 851.8

C#CCCC(Cl)C1CO1

- C#CCCC(Cl)C1C[OH+]1: O, 817.5

N#CCC=CC=CCc1ccccc1

- [NH+]#CCC=CC=CCc1ccccc1: N, 803.7

CC1CCN(O)C(=O)C1

- CC1CCN(O)C(=[OH+])C1: O, 897.3

CC(N)O[N+](=O)[O-]

- CC([NH3+])O[N+](=O)[O-]: N, 849.9

COc1ccc(C=O)cn1

- COc1ccc(C=O)c[nH+]1: N, 903.5
- COc1ccc(C=[OH+])cn1: O, 856.9
- C[OH+]c1ccc(C=O)cn1: O, 749.2